# Bond dissociation enthalpies of CC(=O)Nc1cncc(C2CC2)c1, computed (gas phase, 298.15 K, ±2 kJ/mol)

bond	radicals formed	bond dissociation enthalpy (kJ/mol)
C-C	methyl radical, [CH3] + O=[C]Nc1cncc(C2CC2)c1	366.2
C-N	acetyl radical, C[C]=O + [NH]c1cncc(C2CC2)c1	344.1
C-N	CC([NH])=O + [c]1cncc(C2CC2)c1	455.5
C-C	CC(=O)Nc1c[c]cnc1 + [CH]1CC1	469.5
C-H	[CH2]C(=O)Nc1cncc(C2CC2)c1 + hydrogen atom, [H]	409.7
N-H	CC(=O)[N]c1cncc(C2CC2)c1 + hydrogen atom, [H]	401.9
C-H	CC(=O)Nc1[c]ncc(C2CC2)c1 + hydrogen atom, [H]	443.2
C-H	CC(=O)Nc1cn[c]c(C2CC2)c1 + hydrogen atom, [H]	444.3
C-H	CC(=O)Nc1cncc([C]2CC2)c1 + hydrogen atom, [H]	405.8
C-H	CC(=O)Nc1cncc(C2[CH]C2)c1 + hydrogen atom, [H]	455.4
C-H	CC(=O)Nc1[c]c(C2CC2)cnc1 + hydrogen atom, [H]	473.5